Conformers (calculated, isolated molecules, atoms numbered as in the SMILES, hydrogens last, machine-learned potential, ±0.4 kJ/mol):

CC(=O)N[C@]1(C#N)CCC[C@H]2S[C@](N)(O/C=N\O)SC[C@@H]21:

| conformer | shape | energy above the lowest (kJ/mol) |
| --- | --- | --- |
| 1 | C1-C2-N4-C5 172°; C2-N4-C5-C6 -46°; S12-C13-N14-H33 -65°; S12-C13-O15-C16 -62°; C13-O15-C16-N17 177° | 0.0 |
| 2 | C1-C2-N4-C5 170°; C2-N4-C5-C6 -45°; S12-C13-N14-H33 -63°; S12-C13-O15-C16 -60°; C13-O15-C16-N17 168° | 7.4 |
| 3 | C1-C2-N4-C5 -172°; C2-N4-C5-C6 180°; S12-C13-N14-H33 170°; S12-C13-O15-C16 65°; C13-O15-C16-N17 -157°; hydrogen bond O18-H···O3 2.16 Å | 8.0 |
| 4 | C1-C2-N4-C5 -176°; C2-N4-C5-C6 162°; S12-C13-N14-H33 71°; S12-C13-O15-C16 -172°; C13-O15-C16-N17 142° | 9.0 |
| 5 | C1-C2-N4-C5 170°; C2-N4-C5-C6 -53°; S12-C13-N14-H33 -52°; S12-C13-O15-C16 53°; C13-O15-C16-N17 -170° | 18.3 |

CC(=O)N[C@]1(C#N)CCC[C@@H]2S[C@](N)(O/C=N\O)SC[C@H]21:

| conformer | shape | energy above the lowest (kJ/mol) |
| --- | --- | --- |
| 1 | C1-C2-N4-C5 -179°; C2-N4-C5-C6 180°; S12-C13-N14-H33 -56°; S12-C13-O15-C16 -61°; C13-O15-C16-N17 -178°; N4 on C5 equatorial; C6 on C5 axial; S12 on C11 equatorial; C20 on C21 equatorial; C10 on C11 equatorial; N14 on C13 axial; O15 on C13 equatorial; C5 on C21 equatorial | 0.0 |
| 2 | C1-C2-N4-C5 168°; C2-N4-C5-C6 -30°; S12-C13-N14-H33 -178°; S12-C13-O15-C16 -62°; C13-O15-C16-N17 -180°; N4 on C5 equatorial; C6 on C5 axial; S12 on C11 equatorial; C20 on C21 equatorial; C10 on C11 equatorial; N14 on C13 axial; O15 on C13 equatorial; C5 on C21 equatorial | 10.7 |
| 3 | C1-C2-N4-C5 -179°; C2-N4-C5-C6 -179°; S12-C13-N14-H33 68°; S12-C13-O15-C16 178°; C13-O15-C16-N17 -177° | 14.4 |
| 4 | C1-C2-N4-C5 178°; C2-N4-C5-C6 180°; S12-C13-N14-H33 66°; S12-C13-O15-C16 -180°; C13-O15-C16-N17 156° | 19.1 |
| 5 | C1-C2-N4-C5 178°; C2-N4-C5-C6 -180°; S12-C13-N14-H33 -61°; S12-C13-O15-C16 24°; C13-O15-C16-N17 66°; N4 on C5 equatorial; C6 on C5 axial; S12 on C11 equatorial; C20 on C21 equatorial; C10 on C11 equatorial; N14 on C13 axial; O15 on C13 equatorial; C5 on C21 equatorial; hydrogen bond N14-H···O18 2.15 Å | 19.6 |

CC(=O)N[C@]1(C#N)CCCC[C@]1(N)[N+](=O)[O-]:

| conformer | shape | energy above the lowest (kJ/mol) |
| --- | --- | --- |
| 1 | C1-C2-N4-C5 -171°; C2-N4-C5-C6 55°; C11-C12-N13-H29 -174°; C11-C12-N14-O15 -48°; N4 on C5 axial; C6 on C5 equatorial; N13 on C12 axial; N14 on C12 equatorial; hydrogen bond N4-H···O15 1.95 Å | 0.0 |
| 2 | C1-C2-N4-C5 175°; C2-N4-C5-C6 -46°; C11-C12-N13-H29 -64°; C11-C12-N14-O15 -86°; N4 on C5 equatorial; C6 on C5 axial; N13 on C12 equatorial; N14 on C12 axial; hydrogen bond N13-H···O3 1.95 Å | 7.2 |
| 3 | C1-C2-N4-C5 -175°; C2-N4-C5-C6 -56°; C11-C12-N13-H29 176°; C11-C12-N14-O15 -57°; hydrogen bond N13-H···O3 2.04 Å | 13.8 |
| 4 | C1-C2-N4-C5 172°; C2-N4-C5-C6 57°; C11-C12-N13-H29 49°; C11-C12-N14-O15 175°; N4 on C5 equatorial; C6 on C5 axial; N13 on C12 equatorial; N14 on C12 axial; hydrogen bond N4-H···O15 1.94 Å | 15.0 |
| 5 | C1-C2-N4-C5 -178°; C2-N4-C5-C6 158°; C11-C12-N13-H29 -40°; C11-C12-N14-O15 145°; N4 on C5 equatorial; C6 on C5 axial; N13 on C12 equatorial; N14 on C12 axial | 21.4 |

CC(=O)N[C@]1(C#N)CCCC[C@@]1(N)[N+](=O)[O-]:

| conformer | shape | energy above the lowest (kJ/mol) |
| --- | --- | --- |
| 1 | C1-C2-N4-C5 -168°; C2-N4-C5-C6 58°; C11-C12-N13-H29 177°; C11-C12-N14-O15 -166°; N4 on C5 equatorial; C6 on C5 axial; N13 on C12 axial; N14 on C12 equatorial; hydrogen bond N4-H···O15 2.01 Å | 0.0 |
| 2 | C1-C2-N4-C5 -175°; C2-N4-C5-C6 160°; C11-C12-N13-H29 71°; C11-C12-N14-O15 -75°; N4 on C5 equatorial; C6 on C5 axial; N13 on C12 axial; N14 on C12 equatorial; hydrogen bond N13-H···O3 2.05 Å | 0.2 |
| 3 | C1-C2-N4-C5 -177°; C2-N4-C5-C6 161°; C11-C12-N13-H29 70°; C11-C12-N14-O15 -75°; N4 on C5 equatorial; C6 on C5 axial; N13 on C12 axial; N14 on C12 equatorial; hydrogen bond N13-H···O3 2.04 Å | 0.4 |
| 4 | C1-C2-N4-C5 -168°; C2-N4-C5-C6 58°; C11-C12-N13-H29 175°; C11-C12-N14-O15 112°; N4 on C5 axial; C6 on C5 equatorial; N13 on C12 equatorial; N14 on C12 axial; hydrogen bond N4-H···N13 2.18 Å | 1.7 |
| 5 | C1-C2-N4-C5 175°; C2-N4-C5-C6 -38°; C11-C12-N13-H29 167°; C11-C12-N14-O15 41°; N4 on C5 equatorial; C6 on C5 axial; N13 on C12 axial; N14 on C12 equatorial | 8.3 |

CC(=O)N[C@]1(C(=O)NC(=O)S(C)(=O)=O)C[C@@H]2COC[C@H]21:

| conformer | shape | energy above the lowest (kJ/mol) |
| --- | --- | --- |
| 1 | C1-C2-N4-C5 -171°; C2-N4-C5-C6 50°; N4-C5-C6-O7 -139°; C5-C6-N8-C9 25°; C6-N8-C9-O10 5°; hydrogen bond N8-H···O14 2.28 Å | 0.0 |
| 2 | C1-C2-N4-C5 -175°; C2-N4-C5-C6 -85°; N4-C5-C6-O7 -116°; C5-C6-N8-C9 -174°; C6-N8-C9-O10 -7°; hydrogen bond N8-H···O3 1.85 Å | 1.7 |
| 3 | C1-C2-N4-C5 -176°; C2-N4-C5-C6 -85°; N4-C5-C6-O7 -118°; C5-C6-N8-C9 -169°; C6-N8-C9-O10 -11°; hydrogen bond N8-H···O3 1.85 Å | 1.8 |
| 4 | C1-C2-N4-C5 175°; C2-N4-C5-C6 54°; N4-C5-C6-O7 -148°; C5-C6-N8-C9 -152°; C6-N8-C9-O10 -30°; hydrogen bond N8-H···O14 2.10 Å | 9.0 |

CC(=O)N[C@]1(C(=O)NC(=O)S(C)(=O)=O)C[C@@H]2COC[C@@H]21:

| conformer | shape | energy above the lowest (kJ/mol) |
| --- | --- | --- |
| 1 | C1-C2-N4-C5 -175°; C2-N4-C5-C6 -79°; N4-C5-C6-O7 -125°; C5-C6-N8-C9 -175°; C6-N8-C9-O10 -4°; hydrogen bond N8-H···O3 1.78 Å | 0.0 |
| 2 | C1-C2-N4-C5 172°; C2-N4-C5-C6 56°; N4-C5-C6-O7 -152°; C5-C6-N8-C9 -153°; C6-N8-C9-O10 -30°; hydrogen bond N4-H···O18 2.18 Å; hydrogen bond N8-H···O14 2.10 Å | 1.9 |
| 3 | C1-C2-N4-C5 169°; C2-N4-C5-C6 48°; N4-C5-C6-O7 -137°; C5-C6-N8-C9 22°; C6-N8-C9-O10 -5°; hydrogen bond N8-H···O14 2.21 Å | 5.9 |
| 4 | C1-C2-N4-C5 -172°; C2-N4-C5-C6 -79°; N4-C5-C6-O7 -125°; C5-C6-N8-C9 -179°; C6-N8-C9-O10 -180°; hydrogen bond N8-H···O3 1.80 Å | 8.3 |
| 5 | C1-C2-N4-C5 177°; C2-N4-C5-C6 83°; N4-C5-C6-O7 122°; C5-C6-N8-C9 169°; C6-N8-C9-O10 9°; hydrogen bond N8-H···O3 1.83 Å | 19.3 |